Bonds broken and formed, computed (isolated molecules, 298.15 K, bond dissociation enthalpies in kcal/mol, machine-learned potential, ±0.5 kcal/mol)

CCC1CCC(C=O)C1 + hydrogen peroxide, OO -> ethanol, CCO + O=CC1CCC(O)C1: ΔH -52.2 kcal/mol
  broken: C-C in CCC1CCC(C=O)C1 86.0, O-O in hydrogen peroxide, OO 50.1
  formed: C-O in ethanol, CCO 93.9, C-O in O=CC1CCC(O)C1 94.4